**Enthalpies of isomers (computed, isolated molecules, 298.15 K, ±3 kJ/mol)**

C12H18:

{"isomer": "CC(C)C[C@H](C)c1ccccc1", "relative_enthalpy_kj_per_mol": 0.0}
{"isomer": "CCC[C@H](C)Cc1ccccc1", "relative_enthalpy_kj_per_mol": 6.1}

C10H12F2N4O3S2:

{"isomer": "NNc1cnncc1S(=O)(=O)[C@H]1[C@H](C=O)CS[C@@H]1C(F)F", "relative_enthalpy_kj_per_mol": 159.0}
{"isomer": "CNC(=O)/C=C(/SC)C(F)(F)OC(=O)c1snnc1CN", "relative_enthalpy_kj_per_mol": 0.0}

C12H13NO3:

{"isomer": "CC(=O)C(NC(=O)c1ccccc1)C(C)=O", "relative_enthalpy_kj_per_mol": 0.0}
{"isomer": "C=Cc1cc(NC(C)=O)ccc1C(=O)CO", "relative_enthalpy_kj_per_mol": 68.8}
{"isomer": "COc1ccc(/C=C(\\C2CC2)[N+](=O)[O-])cc1", "relative_enthalpy_kj_per_mol": 472.0}

C6H7N3O:

{"isomer": "Cc1cnncc1/C=N/O", "relative_enthalpy_kj_per_mol": 66.3}
{"isomer": "c1nnnc2c1CCCO2", "relative_enthalpy_kj_per_mol": 0.0}